Electron affinities of radicals, computed (isolated molecules, 298.15 K, ±3 kJ/mol)

| radical | anion | electron affinity (kJ/mol) |
| --- | --- | --- |
| [CH2]C(=O)NCC(=O)c1cccc(C(C)(C)C)c1 | [CH2-]C(=O)NCC(=O)c1cccc(C(C)(C)C)c1 | 179.8 |
| CC(=O)N[CH]C(=O)c1cccc(C(C)(C)C)c1 | CC(=O)N[CH-]C(=O)c1cccc(C(C)(C)C)c1 | 198.6 |
| [CH2]C(=O)NCC(=O)c1cccc(C#N)c1 | [CH2-]C(=O)NCC(=O)c1cccc(C#N)c1 | 212.7 |
| CC(=O)N[CH]C(=O)c1cccc(C#N)c1 | CC(=O)N[CH-]C(=O)c1cccc(C#N)c1 | 235.2 |
| CC(=O)[N]CC(=O)c1cccc(C(C)(C)C)c1 | CC(=O)[N-]CC(=O)c1cccc(C(C)(C)C)c1 | 315.6 |
| CC(=O)[N]CC(=O)c1cccc(C#N)c1 | CC(=O)[N-]CC(=O)c1cccc(C#N)c1 | 339.0 |